**Calculated effects of one substituent (gas phase, 298.15 K, machine-learned potential, ±3 kJ/mol)**

Bond dissociation enthalpy

substituent: molecule | product | bond dissociation enthalpy (kJ/mol)
acetamido: CC(=O)Nc1ccc2nc(NC(C)=O)[nH]c2c1 | CC(=O)Nc1c[c]c2nc(NC(C)=O)[nH]c2c1 + [H] | 479
ethyl: CCc1ccc2nc(NC(C)=O)[nH]c2c1 | CCc1c[c]c2nc(NC(C)=O)[nH]c2c1 + [H] | 478
formyl: CC(=O)Nc1nc2ccc(C=O)cc2[nH]1 | CC(=O)Nc1nc2[c]cc(C=O)cc2[nH]1 + [H] | 481
ethynyl: C#Cc1ccc2nc(NC(C)=O)[nH]c2c1 | C#Cc1c[c]c2nc(NC(C)=O)[nH]c2c1 + [H] | 480
tert-butyl: CC(=O)Nc1nc2ccc(C(C)(C)C)cc2[nH]1 | CC(=O)Nc1nc2[c]cc(C(C)(C)C)cc2[nH]1 + [H] | 477
methyl: CC(=O)Nc1nc2ccc(C)cc2[nH]1 | CC(=O)Nc1nc2[c]cc(C)cc2[nH]1 + [H] | 478
carboxy: CC(=O)Nc1nc2ccc(C(=O)O)cc2[nH]1 | CC(=O)Nc1nc2[c]cc(C(=O)O)cc2[nH]1 + [H] | 480
cyclopropyl: CC(=O)Nc1nc2ccc(C3CC3)cc2[nH]1 | CC(=O)Nc1nc2[c]cc(C3CC3)cc2[nH]1 + [H] | 478
H: CC(=O)Nc1nc2ccccc2[nH]1 | CC(=O)Nc1nc2[c]cccc2[nH]1 + [H] | 479
mercapto: CC(=O)Nc1nc2ccc(S)cc2[nH]1 | CC(=O)Nc1nc2[c]cc(S)cc2[nH]1 + [H] | 479
nitro: CC(=O)Nc1nc2ccc([N+](=O)[O-])cc2[nH]1 | CC(=O)Nc1nc2[c]cc([N+](=O)[O-])cc2[nH]1 + [H] | 482
cyano: CC(=O)Nc1nc2ccc(C#N)cc2[nH]1 | CC(=O)Nc1nc2[c]cc(C#N)cc2[nH]1 + [H] | 482
fluoro: CC(=O)Nc1nc2ccc(F)cc2[nH]1 | CC(=O)Nc1nc2[c]cc(F)cc2[nH]1 + [H] | 480
trifluoromethyl: CC(=O)Nc1nc2ccc(C(F)(F)F)cc2[nH]1 | CC(=O)Nc1nc2[c]cc(C(F)(F)F)cc2[nH]1 + [H] | 481
hydroxy: CC(=O)Nc1nc2ccc(O)cc2[nH]1 | CC(=O)Nc1nc2[c]cc(O)cc2[nH]1 + [H] | 479
hydroxymethyl: CC(=O)Nc1nc2ccc(CO)cc2[nH]1 | CC(=O)Nc1nc2[c]cc(CO)cc2[nH]1 + [H] | 479
aminomethyl: CC(=O)Nc1nc2ccc(CN)cc2[nH]1 | CC(=O)Nc1nc2[c]cc(CN)cc2[nH]1 + [H] | 478
methylsulfonyl: CC(=O)Nc1nc2ccc(S(C)(=O)=O)cc2[nH]1 | CC(=O)Nc1nc2[c]cc(S(C)(=O)=O)cc2[nH]1 + [H] | 481
carbamoyl: CC(=O)Nc1nc2ccc(C(N)=O)cc2[nH]1 | CC(=O)Nc1nc2[c]cc(C(N)=O)cc2[nH]1 + [H] | 480
chloro: CC(=O)Nc1nc2ccc(Cl)cc2[nH]1 | CC(=O)Nc1nc2[c]cc(Cl)cc2[nH]1 + [H] | 480
bromo: CC(=O)Nc1nc2ccc(Br)cc2[nH]1 | CC(=O)Nc1nc2[c]cc(Br)cc2[nH]1 + [H] | 479
methylthio: CSc1ccc2nc(NC(C)=O)[nH]c2c1 | CSc1c[c]c2nc(NC(C)=O)[nH]c2c1 + [H] | 478
methoxy: COc1ccc2nc(NC(C)=O)[nH]c2c1 | COc1c[c]c2nc(NC(C)=O)[nH]c2c1 + [H] | 478
dimethylamino: CC(=O)Nc1nc2ccc(N(C)C)cc2[nH]1 | CC(=O)Nc1nc2[c]cc(N(C)C)cc2[nH]1 + [H] | 477
vinyl: C=Cc1ccc2nc(NC(C)=O)[nH]c2c1 | C=Cc1c[c]c2nc(NC(C)=O)[nH]c2c1 + [H] | 478
methoxycarbonyl: COC(=O)c1ccc2nc(NC(C)=O)[nH]c2c1 | COC(=O)c1c[c]c2nc(NC(C)=O)[nH]c2c1 + [H] | 480
amino: CC(=O)Nc1nc2ccc(N)cc2[nH]1 | CC(=O)Nc1nc2[c]cc(N)cc2[nH]1 + [H] | 478
acetyl: CC(=O)Nc1nc2ccc(C(C)=O)cc2[nH]1 | CC(=O)Nc1nc2[c]cc(C(C)=O)cc2[nH]1 + [H] | 480
isopropyl: CC(=O)Nc1nc2ccc(C(C)C)cc2[nH]1 | CC(=O)Nc1nc2[c]cc(C(C)C)cc2[nH]1 + [H] | 478
acetoxy: CC(=O)Nc1nc2ccc(OC(C)=O)cc2[nH]1 | CC(=O)Nc1nc2[c]cc(OC(C)=O)cc2[nH]1 + [H] | 480

Deprotonation enthalpy

substituent: molecule | product | deprotonation enthalpy (kJ/mol)
nitro: O=C(CF)Nc1cccc([N+](=O)[O-])c1 | O=C(CF)[N-]c1cccc([N+](=O)[O-])c1 | 1400
cyclopropyl: O=C(CF)Nc1cccc(C2CC2)c1 | O=C(CF)[N-]c1cccc(C2CC2)c1 | 1447
carboxy: O=C(CF)Nc1cccc(C(=O)O)c1 | O=C(CF)[N-]c1cccc(C(=O)O)c1 | 1426
methoxycarbonyl: COC(=O)c1cccc(NC(=O)CF)c1 | COC(=O)c1cccc([N-]C(=O)CF)c1 | 1428
acetoxy: CC(=O)Oc1cccc(NC(=O)CF)c1 | CC(=O)Oc1cccc([N-]C(=O)CF)c1 | 1427
formyl: O=Cc1cccc(NC(=O)CF)c1 | O=Cc1cccc([N-]C(=O)CF)c1 | 1416
benzyl: O=C(CF)Nc1cccc(Cc2ccccc2)c1 | O=C(CF)[N-]c1cccc(Cc2ccccc2)c1 | 1440
mercapto: O=C(CF)Nc1cccc(S)c1 | O=C(CF)[N-]c1cccc(S)c1 | 1430
methylthio: CSc1cccc(NC(=O)CF)c1 | CSc1cccc([N-]C(=O)CF)c1 | 1434
fluoro: O=C(CF)Nc1cccc(F)c1 | O=C(CF)[N-]c1cccc(F)c1 | 1429
acetyl: CC(=O)c1cccc(NC(=O)CF)c1 | CC(=O)c1cccc([N-]C(=O)CF)c1 | 1420
ethynyl: C#Cc1cccc(NC(=O)CF)c1 | C#Cc1cccc([N-]C(=O)CF)c1 | 1430
carbamoyl: NC(=O)c1cccc(NC(=O)CF)c1 | NC(=O)c1cccc([N-]C(=O)CF)c1 | 1418
hydroxy: O=C(CF)Nc1cccc(O)c1 | O=C(CF)[N-]c1cccc(O)c1 | 1438
phenyl: O=C(CF)Nc1cccc(-c2ccccc2)c1 | O=C(CF)[N-]c1cccc(-c2ccccc2)c1 | 1437
ethyl: CCc1cccc(NC(=O)CF)c1 | CCc1cccc([N-]C(=O)CF)c1 | 1448
hydroxymethyl: O=C(CF)Nc1cccc(CO)c1 | O=C(CF)[N-]c1cccc(CO)c1 | 1433
dimethylamino: CN(C)c1cccc(NC(=O)CF)c1 | CN(C)c1cccc([N-]C(=O)CF)c1 | 1457
methylsulfonyl: CS(=O)(=O)c1cccc(NC(=O)CF)c1 | CS(=O)(=O)c1cccc([N-]C(=O)CF)c1 | 1404
acetamido: CC(=O)Nc1cccc(NC(=O)CF)c1 | CC(=O)Nc1cccc([N-]C(=O)CF)c1 | 1433
methyl: Cc1cccc(NC(=O)CF)c1 | Cc1cccc([N-]C(=O)CF)c1 | 1449
aminomethyl: NCc1cccc(NC(=O)CF)c1 | NCc1cccc([N-]C(=O)CF)c1 | 1439
vinyl: C=Cc1cccc(NC(=O)CF)c1 | C=Cc1cccc([N-]C(=O)CF)c1 | 1440
isopropyl: CC(C)c1cccc(NC(=O)CF)c1 | CC(C)c1cccc([N-]C(=O)CF)c1 | 1446
chloro: O=C(CF)Nc1cccc(Cl)c1 | O=C(CF)[N-]c1cccc(Cl)c1 | 1423
trifluoromethyl: O=C(CF)Nc1cccc(C(F)(F)F)c1 | O=C(CF)[N-]c1cccc(C(F)(F)F)c1 | 1414
H: O=C(CF)Nc1ccccc1 | O=C(CF)[N-]c1ccccc1 | 1446
methoxy: COc1cccc(NC(=O)CF)c1 | COc1cccc([N-]C(=O)CF)c1 | 1446
cyano: N#Cc1cccc(NC(=O)CF)c1 | N#Cc1cccc([N-]C(=O)CF)c1 | 1402
amino: Nc1cccc(NC(=O)CF)c1 | Nc1cccc([N-]C(=O)CF)c1 | 1452
tert-butyl: CC(C)(C)c1cccc(NC(=O)CF)c1 | CC(C)(C)c1cccc([N-]C(=O)CF)c1 | 1446
bromo: O=C(CF)Nc1cccc(Br)c1 | O=C(CF)[N-]c1cccc(Br)c1 | 1422